Calculated geometry (isolated molecules, Å, at the energy minimum):

17
C4H6ClF3O2S
C 0.0638 -0.2305 0.9187
H -2.1168 -1.7357 1.7481
H -3.4981 -0.9806 0.9094
S -1.4603 -0.3364 -0.0646
H -0.0025 0.6011 1.6198
H -2.5296 -0.0099 2.0476
F 0.9075 0.7062 -2.6921
F 1.4428 2.7117 -2.1184
Cl 2.7514 -0.2032 0.9009
C 1.2306 -0.0314 -0.0150
C 1.5873 1.4388 -1.8134
H 1.2422 -0.7808 -0.8027
O -1.2823 -1.5349 -0.9176
H 0.1759 -1.1756 1.4478
O 1.1225 1.2690 -0.5518
C -2.5036 -0.8154 1.3154
F 2.8690 1.1076 -1.9321

Structure: C[S@](=O)C[C@H](Cl)OC(F)(F)F

17
C4H6ClF3O2S
H -0.4280 0.6062 1.4972
C -1.5656 2.6513 -0.2330
S 0.0908 1.9826 -0.4134
O 0.4709 -1.7704 0.8028
H -2.2688 1.9873 -0.7316
H -1.8007 2.7588 0.8248
C 0.8622 -0.5448 0.2182
O 0.2610 1.6149 -1.8385
H 1.0810 -0.6616 -0.8404
F 2.2115 -2.9399 0.0379
F 0.3719 -2.9833 -1.0581
C 0.8907 -2.8891 0.1678
F 0.4873 -3.9229 0.8767
H -1.5632 3.6257 -0.7141
C -0.2759 0.4229 0.4340
Cl 2.3501 0.0573 0.9894
H -1.1753 0.0048 -0.0195

Structure: C[S@](=O)C[C@@H](Cl)OC(F)(F)F

16
C3H9ClOSSi
H -1.4988 1.7911 0.6575
S -1.6005 -0.5568 1.0727
H -0.8610 -0.6966 -1.2246
H 0.9536 0.4178 0.9215
C 0.8340 0.1417 -0.1292
C -2.2766 1.0357 0.5976
Cl 0.5884 1.6807 -1.0397
H -3.0679 1.2478 1.3120
Si 2.4197 -0.6262 -0.7971
O -0.8087 -0.3244 2.3070
H -0.0574 -1.8138 -0.1121
H -2.6857 0.9748 -0.4093
H 3.5307 0.3266 -0.6487
H 2.6890 -1.8614 -0.0340
C -0.3691 -0.7765 -0.2557
H 2.2103 -0.9603 -2.2177

Structure: C[S@](=O)C[C@@H]([SiH3])Cl

15
C4H7ClO2S
H -0.1924 -3.1123 -0.0847
H 0.8357 1.6397 0.7694
O -0.7230 3.3172 -0.1360
H 1.1880 -3.6215 0.9057
S 0.7948 -1.3183 1.1813
C -0.1050 1.1442 0.5410
H -1.3224 3.8005 -0.7192
C 0.1345 -0.2215 -0.0676
H -0.7873 -0.6244 -0.4787
H 1.4736 -2.7545 -0.6172
C -0.9428 2.0103 -0.3631
Cl 1.2352 -0.0457 -1.4833
H -0.6587 1.0297 1.4764
O -1.7421 1.6060 -1.1636
C 0.8120 -2.8494 0.2395

Structure: CS[C@H](Cl)CC(=O)O

19
C5H11ClOS
S -1.4576 -0.8138 0.6713
H -0.0629 2.4540 -1.5101
H -0.8130 2.0550 0.7789
H 0.9363 1.9854 0.6780
C -0.0687 1.4251 -1.1436
H 2.0258 1.0507 -1.4861
C -1.0311 -2.3783 1.4497
H -0.8888 -2.2355 2.5177
C 0.0217 0.1180 1.0742
H -0.1328 -2.7968 1.0008
H 0.8908 -0.4709 0.7992
H -1.8676 -3.0517 1.2822
C 1.0606 0.6801 -1.8337
H -1.0235 0.9947 -1.4553
C 0.0197 1.4730 0.3809
H 1.0061 0.8584 -2.9111
H 0.1503 -1.0188 -1.5737
Cl 0.1717 0.3886 2.8521
O 1.0630 -0.7171 -1.5715

Structure: CS[C@H](Cl)CCCO

12
C3H6ClFS
H -0.9960 2.1804 -0.5326
S -0.2652 0.5518 1.0786
C 0.2507 -1.9490 0.1516
H -0.4253 2.8949 0.9876
H -0.6056 -2.2668 0.7452
H 0.9509 -0.1732 -0.8494
H 0.3685 -2.6012 -0.7111
H 0.7545 2.3192 -0.2025
F 1.3877 -2.0407 0.9279
C -0.2256 2.1384 0.2332
C 0.0705 -0.5163 -0.3111
Cl -1.2653 -0.5375 -1.5175

Structure: CS[C@H](Cl)CF